Distorted molecules: computed positions (pm) and forces (nN, ±0.014); atoms in the order of the SMILES, hydrogens last

## CC#CC(Cl)Cl

Energy above the relaxed shape: 101 zJ

atom x y z Fx Fy Fz
C1 -169.6 7.3 127.2 3.283 1.051 4.438
C2 -53.8 0.5 40.3 -5.502 0.267 3.272
C3 39.9 -5.9 -29.0 6.807 -0.924 -6.681
C4 150.1 -16.5 -132.6 -2.662 3.813 6.718
Cl5 286.9 -86.8 -63.4 3.221 -1.897 1.597
Cl6 188.1 141.2 -192.0 0.356 2.309 -0.966
H7 -258.2 -33.7 87.8 -1.538 -0.276 -0.862
H8 -140.3 -49.2 220.6 -0.920 0.390 -1.496
H9 -177.7 110.9 168.0 -0.747 -1.056 -1.125
H10 126.6 -70.2 -212.7 -2.297 -3.676 -4.895

## C=C(C)C(=O)/C=C/[C@@H](O)c1ccc(N)cc1

Energy above the relaxed shape: 439 zJ

atom x y z Fx Fy Fz
C1 -17.9 -422.4 -114.2 -0.095 0.023 0.046
C2 99.1 -365.7 -146.3 -0.857 0.353 0.085
C3 222.0 -446.2 -175.3 0.121 0.199 -0.043
C4 117.0 -217.6 -152.3 6.373 -2.398 -0.580
O5 229.0 -172.4 -169.9 3.905 -1.198 -0.759
C6 29.3 -116.0 -138.2 -18.471 -15.087 0.944
C7 16.8 3.9 -130.1 3.535 14.650 0.552
C8 -93.3 103.3 -112.6 -0.592 -0.611 0.024
O9 -217.7 34.4 -115.5 0.112 0.036 -0.043
C10 -75.6 181.5 15.6 0.074 -0.127 -0.020
C11 -56.6 319.2 13.9 0.007 0.022 0.034
C12 -41.0 390.9 132.1 -0.031 -0.060 -0.021
C13 -44.7 325.3 255.1 0.002 0.038 -0.059
N14 -35.6 397.0 374.3 0.028 0.013 0.054
C15 -64.4 186.8 257.1 0.004 -0.045 -0.013
C16 -79.0 116.1 138.9 0.015 0.059 0.020
H17 -106.4 -364.7 -91.9 0.069 0.095 -0.063
H18 -27.1 -529.9 -108.6 0.063 -0.042 -0.001
H19 200.5 -552.6 -169.4 -0.059 0.053 0.012
H20 301.0 -421.6 -104.5 0.017 -0.002 -0.013
H21 260.7 -422.7 -274.3 0.007 -0.010 0.019
H22 -100.2 -169.2 -131.2 5.356 2.013 -0.268
H23 117.1 44.2 -136.3 0.354 2.160 0.123
H24 -88.1 174.3 -196.1 0.110 -0.136 -0.004
H25 -284.6 94.9 -82.9 -0.016 0.028 0.025
H26 -53.7 371.6 -80.7 0.009 0.014 -0.024
H27 -26.6 498.1 128.9 0.000 0.012 0.003
H28 13.5 484.5 366.7 -0.012 -0.001 -0.017
H29 -2.6 343.3 452.7 -0.014 -0.006 -0.009
H30 -67.9 134.9 351.9 -0.001 0.004 0.002
H31 -93.1 9.0 141.7 -0.011 -0.047 -0.006